Calculated positions (Å), displacements from the relaxed shape (Å), forces (eV/Å, ±0.009) and work on the way back, half of force times distance (eV), distorted molecules. Atoms in the order of the SMILES, hydrogens last

# CC#CC[C@H](C)OC(=O)CCl

atom  x (Å)   y (Å)   z (Å)   dx (Å)  dy (Å)  dz (Å)  Fx (eV/Å)  Fy (eV/Å)  Fz (eV/Å)  work (eV)
C1    -2.765  2.413   0.021   0.040   -0.024  0.011   -1.948     3.584      -2.068     0.093
C2    -1.546  1.845   -0.374  -0.026  -0.013  -0.002  8.429      -3.320     -2.622     0.085
C3    -0.381  1.411   -0.779  0.073   0.021   -0.092  -9.388     3.510      3.245      0.455
C4    0.847   0.827   -1.064  0.011   0.011   -0.001  0.650      -1.956     -1.706     0.006
C5    0.814   -0.726  -0.991  -0.052  -0.017  -0.012  1.998      -0.398     -0.367     0.046
C6    -0.276  -1.426  -1.876  -0.098  -0.048  -0.039  4.678      0.646      0.115      0.247
O7    0.633   -1.109  0.399   0.036   0.023   0.021   -4.937     -0.640     -2.564     0.123
C8    1.536   -0.961  1.236   -0.072  0.044   -0.013  6.869      0.958      0.758      0.231
O9    2.698   -0.636  0.920   -0.009  -0.029  -0.064  -1.803     -0.162     0.887      0.018
C10   1.160   -1.360  2.604   0.050   0.083   -0.006  -2.975     -1.397     1.226      0.136
Cl11  2.417   -1.449  3.836   0.045   -0.058  -0.001  -0.142     0.360      -0.424     0.013
H12   -3.477  2.478   -0.927  0.000   -0.006  -0.082  1.249      0.101      2.039      0.084
H13   -3.268  1.910   0.773   0.015   0.071   -0.011  -0.924     -1.368     1.317      0.063
H14   -2.614  3.470   0.464   0.059   0.024   0.070   -0.213     -1.408     -0.998     0.058
H15   1.075   1.084   -2.098  -0.006  -0.011  -0.008  0.519      -0.047     -0.075     0.001
H16   1.573   1.229   -0.414  -0.051  0.010   0.014   1.216      0.185      0.588      0.026
H17   1.877   -1.097  -1.204  0.008   -0.052  0.034   -1.537     0.528      -0.158     0.023
H18   -0.055  -1.135  -2.904  -0.026  -0.030  -0.023  -0.315     -0.011     0.098      -0.003
H19   -1.166  -1.107  -1.542  0.007   -0.047  -0.008  -3.421     0.988      0.831      0.039
H20   -0.139  -2.474  -1.772  -0.031  -0.014  -0.025  -0.114     -0.908     0.051      -0.007
H21   0.257   -0.752  2.942   -0.041  0.036   0.030   1.421      -0.439     -0.195     0.040
H22   0.708   -2.403  2.529   -0.021  0.054   -0.011  0.687      1.193      0.022      -0.025

Sum of the work: 1.752 eV. Energy above the relaxed shape: 1.767 eV

# C[Si](C)(C)[C@H]1COC(=O)[C@@H]1F

atom  x (Å)   y (Å)   z (Å)   dx (Å)  dy (Å)  dz (Å)  Fx (eV/Å)  Fy (eV/Å)  Fz (eV/Å)  work (eV)
C1    -1.393  1.257   -0.606  -0.070  -0.033  0.102   1.652      -2.061     -7.225     0.392
Si2   -0.324  0.775   0.643   -0.018  0.212   -0.032  0.385      -6.779     1.245      0.742
C3    0.832   1.871   1.286   -0.062  0.047   -0.062  3.371      -3.251     1.074      0.214
C4    -1.335  0.063   2.020   0.074   0.129   -0.021  -1.999     -2.873     0.068      0.260
C5    0.660   -0.943  0.095   -0.034  -0.031  0.076   -1.144     3.458      -3.458     0.166
C6    -0.217  -2.037  -0.564  -0.038  -0.024  0.040   6.343      3.286      -2.066     0.201
O7    -0.312  -1.629  -1.946  -0.005  0.027   0.046   -1.055     -0.814     -1.793     0.050
C8    0.614   -0.830  -2.436  -0.057  -0.032  -0.082  2.478      1.593      2.135      0.184
O9    0.791   -0.393  -3.541  0.021   -0.060  -0.092  -1.017     -0.728     0.106      -0.006
C10   1.602   -0.502  -1.230  0.022   0.057   -0.083  -2.313     -0.260     2.915      0.154
F11   2.558   -1.464  -1.271  -0.078  -0.001  -0.012  1.448      -0.220     -0.611     0.053
H12   -1.941  2.052   -0.435  -0.017  -0.071  -0.096  -3.113     3.881      1.139      0.166
H13   -2.018  0.456   -1.113  -0.016  -0.096  0.022   0.663      0.793      1.013      0.032
H14   -0.754  1.652   -1.580  -0.057  -0.016  -0.062  -1.169     -0.943     2.211      0.028
H15   0.287   2.577   1.675   -0.066  -0.081  -0.122  -2.287     4.563      2.110      0.238
H16   1.391   1.347   2.095   -0.143  -0.045  -0.023  -0.364     0.428      -0.541     -0.023
H17   1.489   2.123   0.542   -0.047  -0.110  -0.026  1.717      1.350      -1.535     0.095
H18   -1.905  0.789   2.555   0.059   0.030   0.065   -0.593     0.688      0.413      -0.006
H19   -2.165  -0.761  1.656   -0.026  0.029   -0.020  1.925      2.090      0.523      0.000
H20   -0.805  -0.514  2.802   0.023   0.029   -0.031  0.193      0.408      -0.455     -0.015
H21   1.159   -1.293  0.946   -0.139  0.008   0.104   1.254      -0.435     0.967      0.039
H22   0.289   -2.941  -0.509  -0.001  0.054   0.038   0.433      -1.911     -0.003     0.052
H23   -1.132  -2.006  -0.303  0.054   0.066   -0.105  -6.308     -0.433     2.390      0.310
H24   2.028   0.565   -1.127  0.020   0.124   0.031   -0.500     -1.829     -0.624     0.128

Sum of the work: 3.452 eV. Energy above the relaxed shape: 3.491 eV

# C=C(C)[C@H]1C(=O)NC(=O)[C@@H]1C(=O)OC

atom  x (Å)   y (Å)   z (Å)   dx (Å)  dy (Å)  dz (Å)  Fx (eV/Å)  Fy (eV/Å)  Fz (eV/Å)  work (eV)
C1    -2.141  -1.682  -0.643  0.043   -0.013  -0.043  -1.600     -1.638     6.087      0.155
C2    -1.814  -0.936  0.543   -0.102  -0.088  0.204   1.525      4.646      -18.136    2.132
C3    -1.729  -0.979  1.803   0.126   0.144   -0.003  -2.884     -5.996     9.776      0.628
C4    -1.126  0.451   -0.043  -0.140  0.043   0.011   3.645      -1.306     -0.667     0.287
C5    -1.503  1.772   0.576   -0.027  0.113   -0.088  3.735      -4.714     0.799      0.352
O6    -2.583  1.910   0.997   0.029   -0.070  0.104   -2.456     2.628      0.886      0.082
N7    -0.253  2.366   1.031   0.104   -0.042  0.036   -10.919    7.346      2.657      0.674
C8    0.851   1.918   0.814   0.001   0.115   0.102   -4.559     -11.067    -4.889     0.888
O9    1.900   2.212   0.813   -0.036  -0.084  -0.047  13.196     5.329      1.311      0.492
C10   0.515   0.350   0.158   -0.009  -0.044  -0.053  -2.122     4.422      -1.098     0.059
C11   1.475   0.136   -1.010  0.124   0.065   0.001   -4.202     -0.792     0.724      0.286
O12   1.090   0.291   -2.139  0.070   -0.041  0.000   0.460      0.855      -1.316     0.001
O13   2.513   -0.508  -0.635  0.015   0.006   0.039   3.995      -0.555     -0.963     -0.010
C14   3.517   -0.799  -1.837  0.132   -0.036  -0.063  -0.039     4.342      2.938      0.173
H15   -2.140  -1.392  -1.697  -0.060  0.045   -0.045  0.181      0.147      0.817      0.021
H16   -2.703  -2.670  -0.261  -0.016  -0.081  0.075   1.327      1.699      -1.630     0.141
H17   -0.848  -1.147  2.345   0.038   -0.021  0.035   1.634      0.479      0.349      -0.032
H18   -2.443  -0.403  2.322   0.023   -0.051  0.044   -0.465     1.252      0.719      0.021
H19   -2.220  -2.034  1.881   0.106   0.054   -0.093  0.452      0.834      1.188      0.009
H20   -1.077  0.586   -1.110  0.056   -0.015  0.010   -0.941     -0.379     -0.778     0.027
H21   -0.450  3.322   1.390   -0.032  -0.009  -0.006  0.799      -0.786     -0.100     0.009
H22   0.779   -0.212  0.945   -0.016  0.083   -0.067  0.844      -2.455     2.751      0.201
H23   2.904   -1.328  -2.437  -0.019  0.120   0.042   -1.235     -2.185     -2.181     0.165
H24   4.336   -1.263  -1.299  0.063   -0.063  0.035   -0.092     -0.073     -0.485     0.009
H25   3.758   0.224   -2.355  0.137   0.054   -0.077  -0.279     -2.033     1.244      0.122

Sum of the work: 6.892 eV. Energy above the relaxed shape: 7.090 eV